**Enthalpies of isomers, computed (gas phase, 298.15 K)**

**C10H11FO (±0.9 kJ/mol)**

isomer: relative enthalpy (kJ/mol)
- COc1ccc(/C(C)=C/F)cc1: 0.0
- COc1ccc(/C(C)=C\F)cc1: 2.6

**C8H12O2S (±2 kJ/mol)**

- CS[C@H](CO)Cc1ccco1: 0.0
- C#C[C@H](CS)CCOC(C)=O: 60.5
- CC#C[C@H](CC=O)C[S@](C)=O: 171.7

**C6H8BrNO2 (±0.8 kJ/mol)**

- CC(=O)N/C=C\[C@H](Br)C=O: 0.0
- CC(=O)N/C=C/[C@H](Br)C=O: 2.6